Tautomeric equilibria, computed (isolated molecules, 298.15 K, from a machine-learned potential, ±0.5 kcal/mol)

tautomer A: tautomer B; ΔH (A to B) (kcal/mol); ΔG (A to B) (kcal/mol)
COc1cc2c[nH]cc2nn1: COc1cc2cncc-2[nH]n1; 7.0; 7.0
COc1cc2c[nH]cc2nn1: COc1cc2cncc-2n[nH]1; 7.1; 7.1
NCNC(C=Cc1ccc2cnnnc2c1)c1cn[nH]c1F: NCNC(C=Cc1ccc2cnnnc2c1)c1c[nH]nc1F; -4.2; -4.3